Bond strengths, computed (gas phase, 298.15 K, some bonds left out, machine-learned potential, ±0.5 kcal/mol):

NNc1ncn(C(=O)Nc2ccccc2)n1

bond,radicals formed,bond dissociation enthalpy (kcal/mol)
N-N,[NH2] (amino radical) + [NH]c1ncn(C(=O)Nc2ccccc2)n1,59.2
N-H,N[N]c1ncn(C(=O)Nc2ccccc2)n1 + [H] (hydrogen atom),76.6
N-H,[NH]Nc1ncn(C(=O)Nc2ccccc2)n1 + [H] (hydrogen atom),82.5
C-N,NNC1=N[N]C=N1 + O=[C]Nc1ccccc1,84.6
C-N,NNc1ncn([C]=O)n1 + [NH]c1ccccc1,91.8
C-N,[NH]N + O=C(Nc1ccccc1)n1cn[c]n1,95.0
N-H,NNc1ncn(C(=O)[N]c2ccccc2)n1 + [H] (hydrogen atom),99.9
C-H,NNc1ncn(C(=O)Nc2c[c]ccc2)n1 + [H] (hydrogen atom),112.8
C-H,NNc1ncn(C(=O)Nc2[c]cccc2)n1 + [H] (hydrogen atom),113.4
C-H,NNc1ncn(C(=O)Nc2cc[c]cc2)n1 + [H] (hydrogen atom),113.6
C-N,[NH]C(=O)n1cnc(NN)n1 + [c]1ccccc1 (phenyl radical),114.9
C-H,NNc1n[c]n(C(=O)Nc2ccccc2)n1 + [H] (hydrogen atom),119.8

NNc1ncoc1C(=O)CN1COCc2ccncc21

bond,radicals formed,bond dissociation enthalpy (kcal/mol)
N-N,[NH2] (amino radical) + [NH]c1ncoc1C(=O)CN1COCc2ccncc21,56.7
C-N,[CH2]C(=O)c1ocnc1NN + c1cc2c(cn1)[N]COC2,63.7
N-H,N[N]c1ncoc1C(=O)CN1COCc2ccncc21 + [H] (hydrogen atom),75.7
C-C,NNc1ncoc1[C]=O + [CH2]N1COCc2ccncc21,77.8
C-H,NNc1ncoc1C(=O)[CH]N1COCc2ccncc21 + [H] (hydrogen atom),78.6
C-H,NNc1ncoc1C(=O)CN1CO[CH]c2ccncc21 + [H] (hydrogen atom),81.3
N-H,[NH]Nc1ncoc1C(=O)CN1COCc2ccncc21 + [H] (hydrogen atom),81.5
C-H,NNc1ncoc1C(=O)CN1[CH]OCc2ccncc21 + [H] (hydrogen atom),92.2
C-N,[NH]N + O=C(CN1COCc2ccncc21)c1[c]nco1,97.7
C-H,NNc1ncoc1C(=O)CN1COCc2ccn[c]c21 + [H] (hydrogen atom),105.1
C-H,NNc1ncoc1C(=O)CN1COCc2c[c]ncc21 + [H] (hydrogen atom),108.1
C-C,NNc1[c]ocn1 + O=[C]CN1COCc2ccncc21,108.2
C-H,NNc1ncoc1C(=O)CN1COCc2[c]cncc21 + [H] (hydrogen atom),112.4
C-H,NNc1n[c]oc1C(=O)CN1COCc2ccncc21 + [H] (hydrogen atom),118.9

NNc1ncon1

bond,radicals formed,bond dissociation enthalpy (kcal/mol)
N-N,[NH2] (amino radical) + [NH]c1ncon1,62.0
N-H,N[N]c1ncon1 + [H] (hydrogen atom),78.5
N-H,[NH]Nc1ncon1 + [H] (hydrogen atom),83.8
C-N,[NH]N + [c]1ncon1,95.3
C-H,NNc1n[c]on1 + [H] (hydrogen atom),118.4

NNc1nn[nH]n1

bond,radicals formed,bond dissociation enthalpy (kcal/mol)
N-N,[NH2] (amino radical) + [NH]c1nn[nH]n1,59.7
N-H,N[N]c1nn[nH]n1 + [H] (hydrogen atom),77.0
N-H,[NH]Nc1nn[nH]n1 + [H] (hydrogen atom),82.9
N-H,NNC1=N[N]N=N1 + [H] (hydrogen atom),94.1
C-N,[NH]N + [c]1nn[nH]n1,95.4

NNc1nnc(Cl)[nH]1

bond,radicals formed,bond dissociation enthalpy (kcal/mol)
N-N,[NH2] (amino radical) + [NH]c1nnc(Cl)[nH]1,52.0
N-H,N[N]c1nnc(Cl)[nH]1 + [H] (hydrogen atom),73.3
N-H,[NH]Nc1nnc(Cl)[nH]1 + [H] (hydrogen atom),81.2
C-N,[NH]N + Clc1nn[c][nH]1,93.0
C-Cl,NNc1nn[c][nH]1 + [Cl] (chlorine atom),99.2

NNc1nnc(O)o1

bond,radicals formed,bond dissociation enthalpy (kcal/mol)
N-N,[NH2] (amino radical) + [NH]c1nnc(O)o1,51.0
O-H,NNc1nnc([O])o1 + [H] (hydrogen atom),73.0
N-H,N[N]c1nnc(O)o1 + [H] (hydrogen atom),74.6
N-H,[NH]Nc1nnc(O)o1 + [H] (hydrogen atom),84.6
C-N,[NH]N + Oc1nn[c]o1,96.1
C-O,NNc1nn[c]o1 + [OH] (hydroxyl radical),121.7